Conformers (calculated, gas phase, atoms numbered as in the SMILES, hydrogens last, machine-learned potential, ±0.1 kcal/mol)

CC(=O)C[C@H](C#N)c1ccccc1:

conformer: shape | relative energy (kcal/mol)
1: C1-C2-C4-C5 -158°; C2-C4-C5-C6 -163°; C4-C5-C8-C9 -95° | 0.00
2: C1-C2-C4-C5 158°; C2-C4-C5-C6 -70°; C4-C5-C8-C9 -85° | 0.76

NC[C@H]1COC(=O)[C@H]1B(O)O:

1: H12-N1-C2-C3 -56°; N1-C2-C3-C4 178°; C6-C8-B9-O10 164°; C8-B9-O10-H20 0°; C8-B9-O11-H21 -1°; hydrogen bond O10-H···N1 1.83 Å; hydrogen bond O11-H···O7 2.01 Å | 0.00
2: H12-N1-C2-C3 -81°; N1-C2-C3-C4 -59°; C6-C8-B9-O10 -11°; C8-B9-O10-H20 -3°; C8-B9-O11-H21 0°; hydrogen bond O10-H···O7 1.90 Å | 4.14
3: H12-N1-C2-C3 -161°; N1-C2-C3-C4 -67°; C6-C8-B9-O10 32°; C8-B9-O10-H20 -173°; C8-B9-O11-H21 176° | 7.23
4: H12-N1-C2-C3 -62°; N1-C2-C3-C4 -161°; C6-C8-B9-O10 72°; C8-B9-O10-H20 -176°; C8-B9-O11-H21 177° | 8.04
5: H12-N1-C2-C3 67°; N1-C2-C3-C4 60°; C6-C8-B9-O10 -130°; C8-B9-O10-H20 179°; C8-B9-O11-H21 -178° | 8.14

NC[C@H]1COC(=O)[C@@H]1B(O)O:

1: H12-N1-C2-C3 -77°; N1-C2-C3-C4 171°; C6-C8-B9-O10 19°; C8-B9-O10-H20 -2°; C8-B9-O11-H21 -1°; hydrogen bond O10-H···O7 1.96 Å; hydrogen bond O11-H···N1 1.87 Å | 0.00
2: H12-N1-C2-C3 -172°; N1-C2-C3-C4 59°; C6-C8-B9-O10 -156°; C8-B9-O10-H20 -179°; C8-B9-O11-H21 -5°; hydrogen bond O11-H···O7 1.94 Å | 1.43
3: H12-N1-C2-C3 -89°; N1-C2-C3-C4 -65°; C6-C8-B9-O10 -162°; C8-B9-O10-H20 -179°; C8-B9-O11-H21 -3°; hydrogen bond O11-H···O7 1.93 Å | 1.73
4: H12-N1-C2-C3 88°; N1-C2-C3-C4 -60°; C6-C8-B9-O10 -157°; C8-B9-O10-H20 -179°; C8-B9-O11-H21 -4°; hydrogen bond O11-H···O7 1.95 Å | 1.82
5: H12-N1-C2-C3 68°; N1-C2-C3-C4 59°; C6-C8-B9-O10 103°; C8-B9-O10-H20 -176°; C8-B9-O11-H21 177° | 9.90